**Geometry, computed (gas phase, Å, at the energy minimum)**

**O=C(O)[C@@H](N[N+](=O)[O-])c1cccs1, C6H6N2O4S**

Rotational constants (GHz): 1.239, 0.468, 0.418

19
O=C(O)[C@@H](N[N+](=O)[O-])c1cccs1
O -1.396 0.376 1.928
O -1.638 2.056 0.452
C -0.602 -1.939 -2.109
C 0.136 -0.150 -0.832
S 1.003 0.039 -2.299
N 1.526 0.869 2.413
C -0.981 1.037 1.015
C -0.682 -1.247 -0.871
N 1.310 0.171 1.228
H -2.482 2.140 0.914
H 0.753 1.735 -0.017
H -1.168 -2.826 -2.344
H 1.123 -0.794 1.469
H -1.318 -1.538 -0.047
O 1.282 2.063 2.397
C 0.352 0.784 0.323
H 0.521 -1.654 -3.979
C 0.273 -1.349 -2.977
O 1.985 0.226 3.334

**O=C(O)[C@@H](N[SiH3])B(O)O, C2H8BNO4Si**

Rotational constants (GHz): 1.694, 1.044, 0.702

17
O=C(O)[C@@H](N[SiH3])B(O)O
O -1.982 1.558 -0.517
O -0.412 0.890 -2.690
H -1.061 1.460 -2.254
H 0.951 -1.517 -0.007
H 1.817 -1.903 2.509
H 0.558 1.258 0.009
H 1.215 -0.853 -3.133
H -2.923 0.226 1.036
O 1.134 -0.813 -2.177
C -1.412 0.655 0.058
H 0.040 -0.379 3.122
Si 1.143 -0.635 2.177
N 0.578 -0.779 0.566
H 2.095 0.493 2.321
C 0.036 0.311 -0.206
B 0.242 0.133 -1.784
O -2.018 -0.106 0.970

**O=C(O)[C@@H](N[SiH3])Oc1ccccc1, C8H11NO3Si**

Rotational constants (GHz): 1.041, 0.444, 0.361

24
O=C(O)[C@@H](N[SiH3])Oc1ccccc1
O 0.695 0.333 -0.280
H -1.251 3.139 -1.731
H 2.738 -1.540 -2.214
H 2.142 0.410 1.767
O -0.553 2.476 -1.651
C 0.724 -0.105 3.307
H -0.907 -0.644 4.604
C 0.192 0.072 0.968
H 1.928 -1.153 -4.434
C -1.515 -0.515 2.551
C -1.134 -0.256 1.234
C -0.599 -0.443 3.588
H 0.608 -2.442 -2.843
H -1.876 -0.297 0.451
H 1.017 1.015 -2.820
C -0.153 0.150 -1.411
O -2.357 1.146 -1.509
C 1.121 0.152 2.006
H -0.715 -0.779 -1.306
N 0.629 0.110 -2.594
C -1.164 1.288 -1.518
H 1.450 -0.044 4.105
Si 1.527 -1.305 -3.025
H -2.546 -0.768 2.755

**O=C(O)[C@@H](N[SiH3])c1ccc(F)cc1, C8H10FNO2Si**

Rotational constants (GHz): 0.950, 0.463, 0.367

23
O=C(O)[C@@H](N[SiH3])c1ccc(F)cc1
C -1.619 -0.818 1.755
F -2.882 0.507 3.224
C -0.335 1.487 0.870
C 0.007 0.254 0.324
H -0.387 -1.853 0.340
H -2.135 -1.696 2.114
Si -0.595 -0.497 -2.863
H 1.315 1.168 -1.081
C -0.643 -0.895 0.771
H 1.298 -1.565 -1.841
C 2.356 -0.372 -0.078
N 0.770 -0.706 -1.849
C 1.094 0.152 -0.738
O 2.806 -1.476 -0.238
O 2.907 0.542 0.735
H -1.887 -0.869 -2.246
H -1.597 2.533 2.282
C -1.934 0.425 2.277
H 0.166 2.383 0.525
H 3.672 0.121 1.147
C -1.314 1.584 1.853
H -0.681 0.932 -3.228
H -0.381 -1.340 -4.053

**O=C(O)[C@@H](Nc1ccc(Cl)cc1)C1CC1, C11H12ClNO2**

Rotational constants (GHz): 1.177, 0.240, 0.220

27
O=C(O)[C@@H](Nc1ccc(Cl)cc1)C1CC1
C 1.511 0.245 -2.908
C 2.290 -0.886 -3.085
H -2.431 -1.556 2.839
Cl 3.057 -1.176 -4.610
H -3.404 0.897 1.198
H 0.294 1.370 -1.566
C 1.850 -1.558 -0.827
O 0.860 2.376 1.255
C -0.365 2.107 0.785
C -1.449 0.257 1.998
H 0.393 -1.052 1.162
H 3.070 -2.674 -2.195
C -2.927 0.475 2.068
H -3.340 0.791 3.013
H -1.375 0.477 -0.124
C 1.059 -0.422 -0.631
N 0.492 -0.195 0.638
O -1.141 2.965 0.471
H -2.498 -1.436 1.022
C 2.463 -1.794 -2.046
H 1.986 -2.261 -0.015
H 1.306 1.518 1.352
H -0.885 0.416 2.909
C 0.894 0.478 -1.683
C -0.712 0.618 0.735
C -2.383 -0.924 1.966
H 1.385 0.944 -3.721

**O=C(O)[C@@H](Nc1ccc(F)cc1)B(O)O, C8H9BFNO4**

Rotational constants (GHz): 1.240, 0.297, 0.262

24
O=C(O)[C@@H](Nc1ccc(F)cc1)B(O)O
C 1.067 -0.657 -3.117
O -1.819 2.080 2.948
H -1.105 -1.686 1.053
H 1.617 -0.742 0.709
C 0.208 -0.344 -0.876
O -0.303 -0.217 3.513
O -0.893 -1.744 2.004
H 0.937 -0.643 -4.189
H -1.265 1.556 3.546
H -0.937 -0.053 -2.669
B -1.692 1.655 1.677
C 1.453 -0.701 -0.359
N -0.887 -0.051 -0.034
C -0.631 0.533 1.269
F 3.304 -1.320 -3.402
C -0.578 -0.507 2.373
H 3.470 -1.310 -0.823
H 0.342 1.040 1.299
C 0.027 -0.328 -2.261
H -1.616 0.445 -0.526
H -3.050 2.853 0.982
O -2.445 2.175 0.672
C 2.502 -1.030 -1.212
C 2.293 -1.003 -2.575